Reaction energies (computed, gas phase, 298.15 K, from a machine-learned potential, ±0.7 kcal/mol)

reaction: heat of reaction (kcal/mol)
- O=[N+]([O-])c1ccc(-c2ccccc2)c(C(F)(F)F)c1 + water, O -> FC(F)(F)c1ccccc1-c1ccccc1 + nitric acid, O[N+](=O)[O-]: 29.2
- FC(F)(F)c1ccccc1-c1cccc(Cl)c1 + hydrogen chloride, Cl -> FC(F)(F)c1ccccc1-c1ccccc1 + chlorine, ClCl: 29.6
- Cc1ccccc1-c1ccccc1 + fluoroform, FC(F)F -> FC(F)(F)c1ccccc1-c1ccccc1 + methane, C: -3.8
- O=[N+]([O-])c1ccccc1-c1ccccc1C(F)(F)F + water, O -> FC(F)(F)c1ccccc1-c1ccccc1 + nitric acid, O[N+](=O)[O-]: 27.5
- FC(F)(F)c1ccc(Cl)cc1Cl + hydrogen chloride, Cl -> FC(F)(F)c1ccccc1Cl + chlorine, ClCl: 28.2
- FC(F)(F)c1c(Cl)cccc1Cl + hydrogen chloride, Cl -> FC(F)(F)c1ccccc1Cl + chlorine, ClCl: 21.1
- Cc1ccccc1Cl + fluoroform, FC(F)F -> FC(F)(F)c1ccccc1Cl + methane, C: -1.2
- O=[N+]([O-])c1ccc(Cl)c(C(F)(F)F)c1 + water, O -> FC(F)(F)c1ccccc1Cl + nitric acid, O[N+](=O)[O-]: 27.8
- Fc1ccc(Cl)cc1Cl + hydrogen chloride, Cl -> Fc1ccccc1Cl + chlorine, ClCl: 27.9
- Fc1cc(Cl)ccc1Cl + hydrogen chloride, Cl -> Fc1ccccc1Cl + chlorine, ClCl: 28.1
- O=[N+]([O-])c1ccc(F)c(Cl)c1 + water, O -> Fc1ccccc1Cl + nitric acid, O[N+](=O)[O-]: 28.5
- O=[N+]([O-])c1cccc(F)c1Cl + water, O -> Fc1ccccc1Cl + nitric acid, O[N+](=O)[O-]: 22.1
- O=[N+]([O-])c1ccc(F)c(S)c1 + water, O -> Fc1ccccc1S + nitric acid, O[N+](=O)[O-]: 29.3
- O=[N+]([O-])c1cccc(F)c1S + water, O -> Fc1ccccc1S + nitric acid, O[N+](=O)[O-]: 25.1
- Fc1cc(Cl)ccc1S + hydrogen chloride, Cl -> Fc1ccccc1S + chlorine, ClCl: 28.3
- Fc1cccc(Cl)c1S + hydrogen chloride, Cl -> Fc1ccccc1S + chlorine, ClCl: 28.5